Proton affinities (computed, isolated molecules, 298.15 K, from a machine-learned potential, ±3 kJ/mol):

**C=Cc1ccc(C(C)=O)nc1F**

ion formed	atom	proton affinity (kJ/mol)
C=Cc1ccc(C(C)=O)[nH+]c1F	N	898.5
C=Cc1ccc(C(C)=[OH+])nc1F	O	870.2

**C=Cc1ccc(CCn2nnc(CC)n2)c(C(C)(C)C)c1**

ion formed	atom	proton affinity (kJ/mol)
C=Cc1ccc(CCn2n[nH+]c(CC)n2)c(C(C)(C)C)c1	N	921.5
C=Cc1ccc(CCn2nnc(CC)[nH+]2)c(C(C)(C)C)c1	N	893.2
C=Cc1ccc(CCn2nc(CC)n[nH+]2)c(C(C)(C)C)c1	N	885.8

**C=Cc1ccc(S(=O)(=O)Nc2cocc2OCC)c(N)c1**

ion formed	atom	proton affinity (kJ/mol)
C=Cc1ccc(S(=O)(=O)Nc2cocc2OCC)c([NH3+])c1	N	911.3